A distorted molecule: calculated positions (Å) and forces (eV/Å, ±0.009); atoms in the order of the SMILES, hydrogens last

# CC(C)/C=C/C=C\S

Energy above the relaxed shape: 1.28 eV

C1: at (-1.62, -1.05, 1.80); force (0.04, 0.02, 0.01)
C2: at (-1.44, -0.24, 0.51); force (0.12, -0.13, -0.26)
C3: at (-2.43, 0.92, 0.46); force (0.04, 0.02, 0.00)
C4: at (-0.03, 0.28, 0.42); force (-2.99, 2.07, 4.81)
C5: at (0.90, 0.11, -0.39); force (-0.86, -6.30, -8.62)
C6: at (2.19, 0.49, -0.61); force (2.85, 2.04, 1.24)
C7: at (3.09, 0.20, -1.56); force (-0.37, -0.25, -0.15)
S8: at (2.76, -0.87, -2.91); force (-0.08, -0.01, 0.03)
H9: at (-1.42, -0.42, 2.67); force (0.00, -0.01, -0.01)
H10: at (-2.64, -1.42, 1.88); force (0.02, 0.01, -0.02)
H11: at (-0.94, -1.90, 1.83); force (0.01, -0.01, 0.00)
H12: at (-1.61, -0.90, -0.34); force (0.04, 0.01, -0.01)
H13: at (-3.46, 0.54, 0.54); force (0.02, -0.01, 0.00)
H14: at (-2.26, 1.61, 1.29); force (0.00, 0.00, 0.00)
H15: at (-2.34, 1.47, -0.47); force (0.00, 0.01, -0.01)
H16: at (0.28, 0.95, 1.21); force (-0.51, 0.23, 0.64)
H17: at (0.52, -0.70, -1.34); force (1.00, 2.00, 2.31)
H18: at (2.49, 1.17, 0.18); force (0.71, 0.28, -0.02)
H19: at (4.08, 0.64, -1.53); force (-0.07, 0.01, 0.06)
H20: at (3.96, -0.76, -3.48); force (0.03, 0.03, 0.02)